Calculated conformers (isolated molecules, atoms numbered as in the SMILES, hydrogens last, machine-learned potential, ±0.1 kcal/mol)

C=C[C@H](O/C=C/C(F)F)[S@](C)=O:

{"conformer": "1", "shape": "C1-C2-C3-O4 -4°; C2-C3-O4-C5 157°; C3-O4-C5-C6 6°; C5-C6-C7-F8 120°; C2-C3-S10-C11 58°", "relative_energy_kcal_per_mol": 0.00}
{"conformer": "2", "shape": "C1-C2-C3-O4 -3°; C2-C3-O4-C5 160°; C3-O4-C5-C6 172°; C5-C6-C7-F8 -119°; C2-C3-S10-C11 59°", "relative_energy_kcal_per_mol": 0.24}
{"conformer": "3", "shape": "C1-C2-C3-O4 0°; C2-C3-O4-C5 84°; C3-O4-C5-C6 -178°; C5-C6-C7-F8 121°; C2-C3-S10-C11 62°", "relative_energy_kcal_per_mol": 0.79}
{"conformer": "4", "shape": "C1-C2-C3-O4 -133°; C2-C3-O4-C5 161°; C3-O4-C5-C6 -176°; C5-C6-C7-F8 -120°; C2-C3-S10-C11 -68°", "relative_energy_kcal_per_mol": 0.94}
{"conformer": "5", "shape": "C1-C2-C3-O4 -10°; C2-C3-O4-C5 -65°; C3-O4-C5-C6 -178°; C5-C6-C7-F8 -122°; C2-C3-S10-C11 174°", "relative_energy_kcal_per_mol": 1.12}

C=C[C@H](O/C=C/C(F)F)[S@@](C)=O:

{"conformer": "1", "shape": "C1-C2-C3-O4 1°; C2-C3-O4-C5 159°; C3-O4-C5-C6 175°; C5-C6-C7-F8 -127°; C2-C3-S10-C11 72°", "relative_energy_kcal_per_mol": 0.00}
{"conformer": "2", "shape": "C1-C2-C3-O4 1°; C2-C3-O4-C5 86°; C3-O4-C5-C6 -8°; C5-C6-C7-F8 122°; C2-C3-S10-C11 -169°", "relative_energy_kcal_per_mol": 0.16}
{"conformer": "3", "shape": "C1-C2-C3-O4 6°; C2-C3-O4-C5 157°; C3-O4-C5-C6 21°; C5-C6-C7-F8 -117°; C2-C3-S10-C11 94°", "relative_energy_kcal_per_mol": 0.72}
{"conformer": "4", "shape": "C1-C2-C3-O4 1°; C2-C3-O4-C5 85°; C3-O4-C5-C6 -7°; C5-C6-C7-F8 122°; C2-C3-S10-C11 -171°", "relative_energy_kcal_per_mol": 1.00}